Bonds broken and formed, computed (isolated molecules, 298.15 K, bond dissociation enthalpies in kcal/mol, from a machine-learned potential, ±0.5 kcal/mol)

C[Si](C)(C)C1CSCO1 + ammonia (N) → C[Si](C)(C)C1CSC(N)O1 + hydrogen ([H][H]): ΔH 8.7 kcal/mol
  broken: C-H in C[Si](C)(C)C1CSCO1 90.9, N-H in ammonia (N) 107.2
  formed: C-N in C[Si](C)(C)C1CSC(N)O1 85.3, H-H in hydrogen ([H][H]) 104.1